Vibrations, calculated (gas phase, harmonic)

COC(=O)[C@@H]1Cc2cccnc2CN1, C10H12N2O2:

Frequencies (harmonic, cm-1): 43, 61, 109, 140, 142, 161, 228, 277, 281, 306, 354, 437, 454, 465, 487, 520, 600, 604, 674, 731, 748, 792, 802, 826, 876, 940, 952, 963, 988, 1014, 1051, 1065, 1077, 1100, 1135, 1186, 1190, 1208, 1216, 1221, 1235, 1252, 1271, 1278, 1288, 1332, 1350, 1379, 1408, 1473, 1476, 1481, 1495, 1496, 1497, 1506, 1508, 1624, 1640, 1796, 2903, 2946, 3045, 3069, 3102, 3106, 3153, 3172, 3176, 3184, 3210, 3546
Zero-point energy: 561 kJ/mol
Entropy at 298.15 K (vibrations below 60 cm^-1 counted as 60): 455.0 J/(mol K)
Rotational constants (GHz): 1.873, 0.376, 0.319

CN[C@@H]1CCS[C@@H]1OC(=O)c1nc2c(s1)CCC[C@@H](C(C)(C)C)C2, C18H28N2O2S2:

Frequencies (harmonic, cm-1): 2, 19, 37, 43, 46, 70, 74, 89, 105, 133, 147, 162, 177, 203, 214, 225, 230, 247, 254, 267, 279, 284, 295, 314, 333, 339, 362, 372, 382, 402, 424, 435, 450, 478, 481, 498, 507, 524, 544, 596, 634, 661, 680, 703, 726, 756, 772, 779, 806, 825, 846, 867, 875, 878, 909, 936, 944, 949, 951, 955, 960, 999, 1001, 1019, 1024, 1033, 1036, 1046, 1079, 1087, 1101, 1107, 1122, 1148, 1165, 1167, 1177, 1189, 1204, 1212, 1238, 1241, 1250, 1254, 1263, 1266, 1281, 1297, 1300, 1307, 1317, 1340, 1354, 1359, 1364, 1378, 1388, 1391, 1398, 1403, 1406, 1412, 1432, 1464, 1480, 1483, 1485, 1490, 1490, 1492, 1494, 1498, 1502, 1507, 1509, 1510, 1514, 1519, 1526, 1532, 1566, 1800, 2994, 2997, 3022, 3025, 3028, 3029, 3031, 3034, 3035, 3042, 3054, 3072, 3074, 3076, 3078, 3090, 3096, 3100, 3104, 3109, 3111, 3115, 3116, 3122, 3124, 3134, 3146, 3522
Zero-point energy: 1168 kJ/mol
Entropy at 298.15 K (vibrations below 60 cm^-1 counted as 60): 694.8 J/(mol K)
Rotational constants (GHz): 0.477, 0.084, 0.080